Calculated positions (Å), displacements from the relaxed shape (Å), forces (eV/Å, ±0.009) and work on the way back, half of force times distance (eV), distorted molecules. Atoms in the order of the SMILES, hydrogens last

**C=C[C@H](Br)C[C@H]1CO1**

atom  x (Å)   y (Å)   z (Å)   dx (Å)  dy (Å)  dz (Å)  Fx (eV/Å)  Fy (eV/Å)  Fz (eV/Å)  work (eV)
C1    2.029   1.516   -0.746  0.000   0.000   0.000   3.220      -0.076     1.099      0.000
C2    0.867   1.131   -1.118  0.069   -0.078  0.029   -5.186     3.381      -2.009     0.340
C3    0.283   -0.186  -1.202  0.000   0.000   0.000   0.343      -1.489     0.159      0.000
Br4   -0.159  -0.609  -3.071  0.000   0.000   0.000   0.035      0.094      0.065      0.000
C5    -0.959  -0.413  -0.353  0.000   0.000   0.000   0.031      0.116      0.010      0.000
C6    -0.631  -0.261  1.104   0.000   0.000   0.000   0.009      -0.007     0.035      0.000
C7    -1.199  -1.158  2.108   0.000   0.000   0.000   0.009      -0.023     -0.056     0.000
O8    0.152   -1.322  1.665   0.000   0.000   0.000   -0.021     0.016      0.005      0.000
H9    2.732   0.745   -0.459  0.000   0.000   0.000   0.335      0.107      0.112      0.000
H10   2.364   2.541   -0.698  0.000   0.000   0.000   -0.190     -0.041     -0.063     0.000
H11   0.102   1.987   -1.440  0.000   0.000   0.000   1.528      -1.762     0.656      0.000
H12   1.060   -0.898  -0.934  0.000   0.000   0.000   -0.143     -0.368     -0.013     0.000
H13   -1.342  -1.417  -0.535  0.000   0.000   0.000   0.032      0.018      -0.016     0.000
H14   -1.733  0.303   -0.638  0.000   0.000   0.000   -0.001     0.018      -0.008     0.000
H15   -0.314  0.724   1.427   0.000   0.000   0.000   -0.002     -0.003     -0.009     0.000
H16   -1.305  -0.821  3.129   0.000   0.000   0.000   -0.003     0.009      0.027      0.000
H17   -1.878  -1.939  1.788   0.000   0.000   0.000   0.006      0.010      0.008      0.000

Sum of the work: 0.340 eV. Energy above the relaxed shape: 0.361 eV

**C=C/C=C(/Br)C(=O)CN**

atom  x (Å)   y (Å)   z (Å)   dx (Å)  dy (Å)  dz (Å)  Fx (eV/Å)  Fy (eV/Å)  Fz (eV/Å)  work (eV)
C1    -2.545  1.815   -1.666  0.000   0.000   0.000   -0.025     -0.059     0.015      0.000
C2    -1.683  0.986   -1.059  0.000   0.000   0.000   -0.012     0.024      -0.032     0.000
C3    -0.312  1.398   -0.829  0.000   0.000   0.000   0.350      0.207      0.038      0.000
C4    0.668   0.693   -0.228  0.000   0.000   0.000   -0.985     -0.488     -0.278     0.000
Br5   2.364   1.537   -0.062  0.000   0.000   0.000   -0.172     -0.237     0.046      0.000
C6    0.427   -0.761  0.319   -0.118  -0.081  -0.027  15.719     10.327     3.715      1.396
O7    -0.440  -1.354  0.120   0.000   0.000   0.000   -13.484    -9.226     -3.087     0.000
C8    1.664   -1.217  1.228   0.000   0.000   0.000   -1.019     -0.420     -0.376     0.000
N9    1.398   -2.511  1.812   0.000   0.000   0.000   0.130      -0.177     0.199      0.000
H10   -2.238  2.798   -1.998  0.000   0.000   0.000   0.006      -0.012     0.009      0.000
H11   -3.569  1.525   -1.843  0.000   0.000   0.000   -0.013     0.001      -0.004     0.000
H12   -1.987  0.003   -0.737  0.000   0.000   0.000   -0.084     0.027      -0.026     0.000
H13   -0.059  2.394   -1.172  0.000   0.000   0.000   -0.064     0.052      -0.021     0.000
H14   1.867   -0.486  2.013   0.000   0.000   0.000   -0.227     0.054      -0.114     0.000
H15   2.576   -1.261  0.630   0.000   0.000   0.000   -0.169     0.022      -0.128     0.000
H16   0.551   -2.466  2.364   0.000   0.000   0.000   0.019      -0.025     0.053      0.000
H17   1.199   -3.177  1.078   0.000   0.000   0.000   0.032      -0.067     -0.007     0.000

Sum of the work: 1.396 eV. Energy above the relaxed shape: 1.209 eV

**CO[C@H]1CC[C@@H](c2ccc(F)cc2)C1=O**

atom  x (Å)   y (Å)   z (Å)   dx (Å)  dy (Å)  dz (Å)  Fx (eV/Å)  Fy (eV/Å)  Fz (eV/Å)  work (eV)
C1    1.288   -2.625  -1.641  0.030   -0.060  -0.043  0.329      2.884      3.730      0.162
O2    0.507   -1.467  -2.016  0.000   -0.040  -0.022  1.554      0.665      0.430      0.018
C3    1.325   -0.175  -2.030  0.039   0.064   -0.008  -2.862     -2.945     1.122      0.155
C4    0.287   0.753   -2.554  -0.139  -0.107  0.055   6.745      3.094      -4.702     0.764
C5    -0.556  1.072   -1.494  -0.013  -0.139  -0.022  0.852      10.443     2.120      0.755
C6    0.219   1.300   -0.133  -0.098  0.152   0.065   -0.282     -7.184     -9.135     0.829
C7    -0.404  0.779   0.907   -0.004  0.041   -0.151  -4.306     -2.568     8.963      0.721
C8    -0.493  1.641   2.149   -0.023  0.054   -0.009  -1.560     -2.105     1.463      0.045
C9    -1.172  1.247   3.342   -0.036  0.041   0.022   0.243      -2.113     -2.820     0.079
C10   -1.830  -0.140  3.273   -0.106  -0.097  -0.085  -0.038     12.586     12.730     1.149
F11   -2.438  -0.498  4.458   -0.070  -0.074  -0.017  0.073      -0.032     -1.038     -0.007
C12   -1.624  -0.862  2.372   0.047   0.056   0.085   1.097      -11.514    -13.652    0.877
C13   -0.942  -0.536  1.039   0.064   -0.019  -0.098  -0.478     12.387     13.361     0.788
C14   1.444   0.215   -0.560  -0.023  0.014   0.006   -5.432     3.089      -3.942     -0.072
O15   2.197   -0.090  0.215   -0.149  0.073   0.041   5.723      -2.670     4.894      0.423
H16   2.106   -2.728  -2.317  0.026   0.013   -0.021  0.226      -0.897     -0.748     -0.005
H17   0.515   -3.353  -1.473  -0.061  0.057   0.150   0.426      -0.901     -0.415     0.070
H18   1.827   -2.390  -0.547  0.160   0.060   0.047   -1.370     -0.780     -2.543     0.193
H19   2.261   -0.428  -2.451  0.022   -0.018  0.076   0.902      0.336      -0.959     0.030
H20   1.035   1.709   -2.862  -0.026  -0.007  -0.014  -1.872     -1.674     0.910      -0.024
H21   -0.052  0.538   -3.564  0.024   0.002   -0.047  -0.617     -0.557     0.420      0.018
H22   -1.320  0.520   -1.498  0.011   0.058   -0.080  -5.727     -4.874     1.178      0.220
H23   -1.140  2.185   -1.691  -0.130  0.001   -0.090  1.496      -2.708     0.165      0.106
H24   0.825   2.021   -0.049  0.033   -0.098  -0.019  3.475      6.502      0.601      0.267
H25   -0.023  2.602   2.243   -0.025  0.042   0.129   0.347      0.235      -0.632     0.040
H26   -1.096  1.822   4.264   0.102   -0.033  0.085   -0.336     -0.167     -0.322     0.028
H27   -2.184  -1.893  2.461   -0.043  -0.006  0.097   1.443      1.762      -0.455     0.058
H28   -0.955  -1.140  0.422   -0.005  0.051   0.131   -0.050     -10.297    -10.727    0.965

Sum of the work: 8.650 eV. Energy above the relaxed shape: 8.362 eV

**CS(=O)(=O)[C@H]1COC(=O)[C@@H]1CCl**

atom  x (Å)   y (Å)   z (Å)   dx (Å)  dy (Å)  dz (Å)  Fx (eV/Å)  Fy (eV/Å)  Fz (eV/Å)  work (eV)
C1    -1.094  -2.046  -1.652  0.000   0.000   0.000   0.006      0.005      0.036      0.000
S2    -0.427  -0.417  -1.540  0.000   0.000   0.000   0.012      0.208      -0.062     0.000
O3    -1.463  0.524   -1.853  0.000   0.000   0.000   0.016      -0.030     0.002      0.000
O4    0.812   -0.385  -2.261  0.000   0.000   0.000   -0.010     -0.013     0.010      0.000
C5    -0.063  -0.229  0.192   0.000   0.000   0.000   -0.631     -0.589     0.554      0.000
C6    1.062   -1.137  0.695   0.000   0.000   0.000   0.063      -0.068     0.016      0.000
O7    1.748   -0.384  1.701   0.000   0.000   0.000   0.228      -0.075     -0.086     0.000
C8    1.466   0.936   1.599   0.000   0.000   0.000   -0.324     -0.310     0.836      0.000
O9    1.954   1.763   2.305   0.000   0.000   0.000   0.154      0.095      -0.106     0.000
C10   0.417   1.134   0.552   -0.058  -0.035  0.085   2.493      1.659      -3.588     0.254
C11   -0.539  2.241   0.800   0.000   0.000   0.000   -0.595     0.124      0.504      0.000
Cl12  -1.583  1.749   2.161   0.000   0.000   0.000   -0.355     0.137      0.260      0.000
H13   -1.340  -2.194  -2.701  0.000   0.000   0.000   0.012      0.020      0.010      0.000
H14   -1.990  -2.107  -1.040  0.000   0.000   0.000   0.010      -0.002     -0.003     0.000
H15   -0.339  -2.764  -1.341  0.000   0.000   0.000   -0.006     -0.007     0.007      0.000
H16   -0.993  -0.390  0.739   0.000   0.000   0.000   -0.115     -0.315     -0.073     0.000
H17   1.763   -1.376  -0.105  0.000   0.000   0.000   -0.014     0.011      0.009      0.000
H18   0.696   -2.048  1.160   0.000   0.000   0.000   0.012      0.010      -0.011     0.000
H19   1.065   1.517   -0.389  0.000   0.000   0.000   -1.101     -0.709     1.751      0.000
H20   -0.024  3.145   1.110   0.000   0.000   0.000   0.075      -0.077     -0.029     0.000
H21   -1.187  2.436   -0.048  0.000   0.000   0.000   0.069      -0.073     -0.036     0.000

Sum of the work: 0.254 eV. Energy above the relaxed shape: 0.275 eV

**CC(=O)O[C@H](CCC(=O)O)OC(F)(F)F**

atom  x (Å)   y (Å)   z (Å)   dx (Å)  dy (Å)  dz (Å)  Fx (eV/Å)  Fy (eV/Å)  Fz (eV/Å)  work (eV)
C1    1.374   2.665   -0.872  0.011   -0.009  0.023   -0.608     0.270      -1.881     0.026
C2    0.815   1.511   -0.139  0.021   -0.016  -0.020  -1.108     -0.327     0.752      0.017
O3    1.041   1.240   1.012   -0.019  0.002   -0.004  0.198      -0.141     -0.293     0.001
O4    -0.106  0.821   -0.893  -0.029  -0.001  -0.007  0.685      0.094      -0.205     0.009
C5    -0.860  -0.191  -0.246  -0.016  -0.010  -0.017  0.706      0.567      2.091      0.026
C6    -0.387  -1.583  -0.613  0.000   -0.032  0.046   0.035      0.960      -2.178     0.065
C7    1.077   -1.862  -0.260  0.028   -0.032  -0.010  -1.577     0.450      1.125      0.035
C8    1.165   -1.947  1.263   -0.048  -0.026  0.019   6.154      0.682      -4.358     0.198
O9    0.334   -1.962  2.030   0.020   0.028   -0.009  -5.501     -0.303     4.225      0.078
O10   2.482   -1.951  1.624   -0.028  -0.004  0.027   0.172      -0.156     -0.686     0.011
O11   -2.197  0.014   -0.655  -0.019  0.038   0.028   0.826      -1.582     -0.827     0.049
C12   -2.962  0.798   0.062   -0.018  -0.013  0.017   0.148      2.069      0.468      0.011
F13   -3.175  0.379   1.308   -0.018  0.027   0.030   -0.054     -0.052     -0.265     0.004
F14   -2.415  2.060   0.176   -0.013  0.035   0.003   -0.485     -0.931     0.087      0.013
F15   -4.106  0.923   -0.578  0.001   -0.009  -0.014  -0.259     -0.036     0.287      0.002
H16   0.536   3.367   -1.166  -0.023  0.007   -0.014  0.961      -0.776     0.421      0.017
H17   1.833   2.306   -1.826  0.034   -0.006  -0.004  -0.341     0.350      0.718      0.008
H18   2.112   3.154   -0.271  0.003   -0.026  0.024   0.242      0.270      0.262      0.000
H19   -0.750  -0.060  0.861   0.030   -0.018  0.015   -0.304     0.076      -0.922     0.012
H20   -0.475  -1.602  -1.726  0.013   0.012   0.016   -0.149     -0.407     0.713      -0.002
H21   -1.084  -2.259  -0.157  -0.029  0.022   0.049   -0.123     -0.551     0.114      0.001
H22   1.724   -1.088  -0.659  -0.012  -0.013  -0.029  0.179      -0.046     0.165      0.003
H23   1.378   -2.814  -0.647  -0.003  -0.032  0.021   0.215      -0.480     -0.345     -0.004
H24   2.512   -1.984  2.577   -0.018  0.015   0.015   -0.014     0.000      0.532      -0.004

Sum of the work: 0.579 eV. Energy above the relaxed shape: 0.564 eV

**O=Cc1cc(Cl)on1**

atom  x (Å)   y (Å)   z (Å)   dx (Å)  dy (Å)  dz (Å)  Fx (eV/Å)  Fy (eV/Å)  Fz (eV/Å)  work (eV)
O1    1.132   -1.091  2.155   0.092   0.133   0.032   3.373      -0.041     2.897      -0.199
C2    0.106   -1.227  1.606   0.095   0.009   0.115   1.744      1.159      -0.179     -0.078
C3    -0.199  -0.565  0.495   0.003   -0.197  0.180   -2.084     10.428     -12.450    2.151
C4    0.633   0.525   -0.325  -0.052  -0.047  -0.056  4.440      -1.184     4.244      0.206
C5    0.095   1.098   -1.408  0.144   0.043   -0.111  -2.732     -4.686     4.448      0.544
Cl6   0.280   2.143   -2.592  -0.001  -0.068  -0.111  0.645      1.765      -1.836     -0.042
O7    -1.188  0.457   -1.343  0.075   -0.021  0.008   -1.068     -0.331     0.131      0.036
N8    -1.382  -0.386  -0.263  -0.029  0.047   0.050   1.490      -1.453     1.259      0.024
H9    -0.612  -1.857  1.639   0.222   0.031   -0.110  -4.801     -5.668     2.721      0.770
H10   1.623   0.730   0.178   -0.059  -0.102  0.149   -1.009     0.009      -1.236     0.063

Sum of the work: 3.477 eV. Energy above the relaxed shape: 3.588 eV